## Electron affinities of radicals (computed, gas phase, 298.15 K, from a machine-learned potential, ±0.02 eV)

radical: anion; electron affinity (eV)
NCC(=O)[CH]C(=O)O: NCC(=O)[CH-]C(=O)O; 3.398
NCC(=O)CC([O])=O: NCC(=O)CC(=O)[O-]; 3.979